# Calculated reaction enthalpies from bond strengths (gas phase, 298.15 K, bond dissociation enthalpies in kcal/mol, ±0.5 kcal/mol)

CC(=O)c1cccc(Br)c1Cl + hydrogen ([H][H]) -> hydrogen chloride (Cl) + CC(=O)c1cccc(Br)c1; broken Cl-C in CC(=O)c1cccc(Br)c1Cl 90.7, H-H in hydrogen ([H][H]) 104.1; formed Cl-H in hydrogen chloride (Cl) 103.0, C-H in CC(=O)c1cccc(Br)c1 113.1; ΔH 194.8 - 216.1 = -21.3 kcal/mol

CC1(C2CC2)OCCO1 + hydrogen fluoride (F) -> fluorocyclopropane (FC1CC1) + CC1OCCO1; broken C-C in CC1(C2CC2)OCCO1 95.2, F-H in hydrogen fluoride (F) 136.3; formed C-F in fluorocyclopropane (FC1CC1) 119.8, C-H in CC1OCCO1 93.4; ΔH 231.5 - 213.2 = 18.3 kcal/mol